Conformers (calculated, gas phase, atoms numbered as in the SMILES, hydrogens last, ±0.1 kcal/mol)

CN(C)[C@H]1O[C@H]1C1CCC1

conformer,shape,relative energy (kcal/mol)
1,C1-N2-C4-O5 -163°; O5-C6-C7-C8 -86°,0.00
2,C1-N2-C4-O5 79°; O5-C6-C7-C8 -74°,0.48
3,C1-N2-C4-O5 76°; O5-C6-C7-C8 -84°,1.89
4,C1-N2-C4-O5 63°; O5-C6-C7-C8 138°,2.96

CN(C)[C@H]1O[C@H]1[C@@H]1CO1

conformer,shape,relative energy (kcal/mol)
1,C1-N2-C4-O5 79°; O5-C6-C7-C8 -114°,0.00
2,C1-N2-C4-O5 77°; O5-C6-C7-C8 2°,1.73
3,C1-N2-C4-O5 -168°; O5-C6-C7-C8 -158°,4.42

CN(C)[C@H]1O[C@@H]1[C@H]1CO1

conformer,shape,relative energy (kcal/mol)
1,C1-N2-C4-O5 -53°; O5-C6-C7-C8 106°,0.00
2,C1-N2-C4-O5 -161°; O5-C6-C7-C8 112°,0.91
3,C1-N2-C4-O5 -49°; O5-C6-C7-C8 110°,1.51

CN(C)[C@H]1O[C@@H]1[C@@H]1CO1

conformer,shape,relative energy (kcal/mol)
1,C1-N2-C4-O5 -50°; O5-C6-C7-C8 168°,0.00
2,C1-N2-C4-O5 76°; O5-C6-C7-C8 22°,0.62
3,C1-N2-C4-O5 -161°; O5-C6-C7-C8 -93°,2.37

CN(C)[C@H]1O[C@H]1CC(=O)O

conformer,shape,relative energy (kcal/mol)
1,C1-N2-C4-O5 71°; O5-C6-C7-C8 165°; C6-C7-C8-O9 -11°; C7-C8-O10-H21 178°,0.00
2,C1-N2-C4-O5 -163°; O5-C6-C7-C8 -82°; C6-C7-C8-O9 -18°; C7-C8-O10-H21 178°,1.30
3,C1-N2-C4-O5 -164°; O5-C6-C7-C8 163°; C6-C7-C8-O9 -161°; C7-C8-O10-H21 178°,1.77
4,C1-N2-C4-O5 43°; O5-C6-C7-C8 142°; C6-C7-C8-O9 110°; C7-C8-O10-H21 4°; hydrogen bond O10-H···N2 1.84 Å,1.87
5,C1-N2-C4-O5 77°; O5-C6-C7-C8 -61°; C6-C7-C8-O9 -133°; C7-C8-O10-H21 -6°; hydrogen bond O10-H···O5 1.90 Å,2.10

CN(C)[C@H]1O[C@@H]1CC(=O)O

conformer,shape,relative energy (kcal/mol)
1,C1-N2-C4-O5 75°; O5-C6-C7-C8 -170°; C6-C7-C8-O9 -6°; C7-C8-O10-H21 179°,0.00
2,C1-N2-C4-O5 77°; O5-C6-C7-C8 84°; C6-C7-C8-O9 24°; C7-C8-O10-H21 -178°,0.12
3,C1-N2-C4-O5 -158°; O5-C6-C7-C8 -161°; C6-C7-C8-O9 5°; C7-C8-O10-H21 -179°,0.53
4,C1-N2-C4-O5 -161°; O5-C6-C7-C8 84°; C6-C7-C8-O9 21°; C7-C8-O10-H21 -178°,1.66